## Calculated proton affinities (gas phase, 298.15 K, ±0.02 eV)

### N#Cc1ccc2c(O)c[nH]c2c1

ion formed: atom | proton affinity (eV)
[NH+]#Cc1ccc2c(O)c[nH]c2c1: N | 8.794
N#Cc1ccc2c([OH2+])c[nH]c2c1: O | 7.570

### CC(=O)NCCC(C)NC(C)=O

CC(=O)NC(C)CCNC(C)=[OH+]: O | 9.853
CC(=O)NCCC(C)NC(C)=[OH+]: O | 9.814

### NC(=O)c1cccc(CCCc2ccccc2)c1

NC(=[OH+])c1cccc(CCCc2ccccc2)c1: O | 9.639